# Conformers of CS[C@@H]1CCC[C@@H]1S (calculated, gas phase, atoms numbered as in the SMILES, hydrogens last, from a machine-learned potential, ±0.4 kJ/mol)

| conformer | shape | energy above the lowest (kJ/mol) |
| --- | --- | --- |
| 1 | C1-S2-C3-C4 -175°; C6-C7-S8-H20 -151° | 0.0 |
| 2 | C1-S2-C3-C4 -149°; C6-C7-S8-H20 -60° | 3.9 |
| 3 | C1-S2-C3-C4 -63°; C6-C7-S8-H20 -166° | 7.0 |
| 4 | C1-S2-C3-C4 -78°; C6-C7-S8-H20 -69° | 7.0 |
| 5 | C1-S2-C3-C4 28°; C6-C7-S8-H20 -174° | 8.4 |